# Conformers of OB(O)[C@@]1(COc2ncsn2)SCC[C@@H]2SCNC[C@@H]21 (computed, isolated molecules, atoms numbered as in the SMILES, hydrogens last, from a machine-learned potential, ±0.4 kJ/mol)

| conformer | shape | ΔE (kJ/mol) |
| --- | --- | --- |
| 1 | H21-O1-B2-O3 170°; O1-B2-O3-H22 -178°; O1-B2-C4-C5 78°; B2-C4-C5-O6 -67°; C4-C5-O6-C7 176° | 0.00 |
| 2 | H21-O1-B2-O3 1°; O1-B2-O3-H22 3°; O1-B2-C4-C5 161°; B2-C4-C5-O6 -71°; C4-C5-O6-C7 176°; B2 on C4 axial; C5 on C4 equatorial; S16 on C15 equatorial; C19 on C20 axial; C14 on C15 axial; C4 on C20 equatorial | 13.86 |
| 3 | H21-O1-B2-O3 4°; O1-B2-O3-H22 -4°; O1-B2-C4-C5 60°; B2-C4-C5-O6 45°; C4-C5-O6-C7 180°; B2 on C4 axial; C5 on C4 equatorial; S16 on C15 equatorial; C19 on C20 axial; C14 on C15 axial; C4 on C20 equatorial | 15.78 |
| 4 | H21-O1-B2-O3 -179°; O1-B2-O3-H22 -1°; O1-B2-C4-C5 86°; B2-C4-C5-O6 167°; C4-C5-O6-C7 -177°; B2 on C4 axial; C5 on C4 equatorial; S16 on C15 equatorial; C19 on C20 axial; C14 on C15 axial; C4 on C20 equatorial | 22.62 |
| 5 | H21-O1-B2-O3 3°; O1-B2-O3-H22 -4°; O1-B2-C4-C5 56°; B2-C4-C5-O6 48°; C4-C5-O6-C7 179° | 24.27 |